# Geometry and vibrations of CC(C)(C)[C@H]1C[C@H](OCc2cnoc2)[C@@H](N)[C@H](Br)[C@H]1NO, C14H24BrN3O3, calculated (isolated molecules, Å, at the energy minimum)

45
CC(C)(C)[C@H]1C[C@H](OCc2cnoc2)[C@@H](N)[C@H](Br)[C@H]1NO C14H24BrN3O3
H 1.791 2.911 0.128
H 1.986 3.509 -1.520
C 0.579 -2.195 0.840
H 0.216 -2.689 1.745
H 2.537 0.677 0.638
O 3.985 -1.184 -0.257
H 0.308 -1.195 -1.747
H 1.292 2.124 -3.459
H 2.933 2.126 -0.976
C 1.627 -1.152 1.243
H -1.106 -0.221 -1.456
C -2.986 -0.059 3.176
C 1.164 1.242 -2.829
C -0.632 -1.598 0.123
H 0.606 -3.882 -0.322
Br 1.131 -0.248 2.906
H -1.203 -2.427 -0.321
H -0.371 3.330 -2.100
N -5.095 0.633 3.257
N 2.790 -0.676 -0.891
H -5.537 0.436 1.260
H 0.353 0.652 -3.257
H -2.627 0.251 -0.023
C -3.445 -0.132 1.904
O -3.946 0.392 3.999
O -1.424 -0.988 1.125
H -0.695 2.872 -0.425
N 1.233 -3.120 -0.097
C -0.217 -0.628 -0.976
H 0.139 0.903 0.452
C -4.786 0.322 2.025
C -2.700 -0.573 0.694
H 2.052 -3.531 0.335
C -0.460 2.484 -1.418
H -1.303 1.880 -1.756
H 2.548 -1.661 1.515
H 2.340 -1.531 -1.210
C 0.662 0.493 -0.418
H -2.030 -0.282 3.616
H -3.220 -1.401 0.195
C 0.845 1.682 -1.399
C 1.949 -0.106 0.165
H 4.678 -0.705 -0.714
H 2.079 0.656 -2.865
C 1.958 2.608 -0.907

Harmonic vibrations (cm^-1): 19, 28, 41, 59, 62, 75, 97, 107, 134, 150, 183, 195, 218, 222, 234, 254, 260, 270, 273, 308, 309, 318, 318, 341, 351, 373, 382, 391, 432, 446, 475, 514, 540, 598, 602, 641, 644, 706, 744, 780, 816, 827, 859, 878, 890, 895, 902, 932, 936, 941, 943, 954, 957, 962, 1010, 1025, 1032, 1042, 1052, 1054, 1064, 1081, 1094, 1107, 1135, 1140, 1150, 1182, 1203, 1211, 1224, 1231, 1260, 1262, 1267, 1280, 1286, 1303, 1323, 1334, 1338, 1352, 1364, 1370, 1380, 1395, 1399, 1401, 1405, 1424, 1428, 1436, 1464, 1478, 1485, 1491, 1499, 1501, 1512, 1518, 1522, 1530, 1550, 1655, 1666, 2956, 2979, 3018, 3020, 3022, 3025, 3028, 3033, 3063, 3094, 3096, 3099, 3101, 3103, 3104, 3112, 3116, 3135, 3244, 3282, 3460, 3492, 3578, 3843
Zero-point energy: 1009 kJ/mol
Entropy at 298.15 K (vibrations below 60 cm^-1 counted as 60): 645.6 J/(mol K)
Rotational constants (GHz): 0.345, 0.174, 0.149